Effects of one substituent, calculated (gas phase, 298.15 K, ±0.02 eV)

**Bond dissociation enthalpy**

substituent: molecule, product, bond dissociation enthalpy (eV)
- benzyl: OCN1CCC(Cc2ccccc2)C1, OCN1[CH]CC(Cc2ccccc2)C1 + [H], 3.930
- nitro: O=[N+]([O-])C1CCN(CO)C1, O=[N+]([O-])C1C[CH]N(CO)C1 + [H], 4.013
- carbamoyl: NC(=O)C1CCN(CO)C1, NC(=O)C1C[CH]N(CO)C1 + [H], 3.999
- methylthio: CSC1CCN(CO)C1, CSC1C[CH]N(CO)C1 + [H], 3.956
- isopropyl: CC(C)C1CCN(CO)C1, CC(C)C1C[CH]N(CO)C1 + [H], 3.929
- acetoxy: CC(=O)OC1CCN(CO)C1, CC(=O)OC1C[CH]N(CO)C1 + [H], 3.983
- methoxycarbonyl: COC(=O)C1CCN(CO)C1, COC(=O)C1C[CH]N(CO)C1 + [H], 3.930
- formyl: O=CC1CCN(CO)C1, O=CC1C[CH]N(CO)C1 + [H], 3.972
- methylsulfonyl: CS(=O)(=O)C1CCN(CO)C1, CS(=O)(=O)C1C[CH]N(CO)C1 + [H], 4.019
- dimethylamino: CN(C)C1CCN(CO)C1, CN(C)C1C[CH]N(CO)C1 + [H], 3.977
- phenyl: OCN1CCC(c2ccccc2)C1, OCN1[CH]CC(c2ccccc2)C1 + [H], 3.925
- ethynyl: C#CC1CCN(CO)C1, C#CC1C[CH]N(CO)C1 + [H], 3.980
- cyclopropyl: OCN1CCC(C2CC2)C1, OCN1[CH]CC(C2CC2)C1 + [H], 3.892
- amino: NC1CCN(CO)C1, NC1C[CH]N(CO)C1 + [H], 3.964
- H: OCN1CCCC1, OCN1[CH]CCC1 + [H], 3.941
- tert-butyl: CC(C)(C)C1CCN(CO)C1, CC(C)(C)C1C[CH]N(CO)C1 + [H], 3.931
- carboxy: O=C(O)C1CCN(CO)C1, O=C(O)C1C[CH]N(CO)C1 + [H], 3.935
- methoxy: COC1CCN(CO)C1, COC1C[CH]N(CO)C1 + [H], 3.982
- chloro: OCN1CCC(Cl)C1, OCN1[CH]CC(Cl)C1 + [H], 3.909
- methyl: CC1CCN(CO)C1, CC1C[CH]N(CO)C1 + [H], 3.927

substituent: molecule, product, bond dissociation enthalpy (eV)
- carbamoyl: C=CC1CCN(C(N)=O)C1, C=CC1C[CH]N(C(N)=O)C1 + [H], 3.950
- acetoxy: C=CC1CCN(OC(C)=O)C1, C=CC1C[CH]N(OC(C)=O)C1 + [H], 4.029
- carboxy: C=CC1CCN(C(=O)O)C1, C=CC1C[CH]N(C(=O)O)C1 + [H], 4.013
- methoxy: C=CC1CCN(OC)C1, C=CC1C[CH]N(OC)C1 + [H], 4.042
- tert-butyl: C=CC1CCN(C(C)(C)C)C1, C=CC1C[CH]N(C(C)(C)C)C1 + [H], 3.862
- methylthio: C=CC1CCN(SC)C1, C=CC1C[CH]N(SC)C1 + [H], 3.926
- acetyl: C=CC1CCN(C(C)=O)C1, C=CC1C[CH]N(C(C)=O)C1 + [H], 3.942
- hydroxymethyl: C=CC1CCN(CO)C1, C=CC1C[CH]N(CO)C1 + [H], 3.917
- amino: C=CC1CCN(N)C1, C=CC1C[CH]N(N)C1 + [H], 3.970
- hydroxy: C=CC1CCN(O)C1, C=CC1C[CH]N(O)C1 + [H], 4.035
- isopropyl: C=CC1CCN(C(C)C)C1, C=CC1C[CH]N(C(C)C)C1 + [H], 3.932
- methoxycarbonyl: C=CC1CCN(C(=O)OC)C1, C=CC1C[CH]N(C(=O)OC)C1 + [H], 4.005
- H: C=CC1CCNC1, C=CC1C[CH]NC1 + [H], 3.914
- ethyl: C=CC1CCN(CC)C1, C=CC1C[CH]N(CC)C1 + [H], 3.932
- formyl: C=CC1CCN(C=O)C1, C=CC1C[CH]N(C=O)C1 + [H], 3.964
- methylsulfonyl: C=CC1CCN(S(C)(=O)=O)C1, C=CC1C[CH]N(S(C)(=O)=O)C1 + [H], 4.016
- cyclopropyl: C=CC1CCN(C2CC2)C1, C=CC1C[CH]N(C2CC2)C1 + [H], 3.947
- ethynyl: C#CN1CCC(C=C)C1, C#CN1[CH]CC(C=C)C1 + [H], 3.963
- phenyl: C=CC1CCN(c2ccccc2)C1, C=CC1C[CH]N(c2ccccc2)C1 + [H], 3.883
- acetamido: C=CC1CCN(NC(C)=O)C1, C=CC1C[CH]N(NC(C)=O)C1 + [H], 4.043

**Deprotonation enthalpy**

substituent: molecule, product, deprotonation enthalpy (eV)
- carboxy: CCN(C(=O)O)C(=O)O, CCN(C(=O)[O-])C(=O)O, 13.766
- tert-butyl: CCN(C(=O)O)C(C)(C)C, CCN(C(=O)[O-])C(C)(C)C, 14.993
- 4-methylphenyl: CCN(C(=O)O)c1ccc(C)cc1, CCN(C(=O)[O-])c1ccc(C)cc1, 14.686
- 2-hydroxyethyl: CCN(CCO)C(=O)O, CCN(CCO)C(=O)[O-], 14.575
- 4-chlorophenyl: CCN(C(=O)O)c1ccc(Cl)cc1, CCN(C(=O)[O-])c1ccc(Cl)cc1, 14.456
- 4-fluorophenyl: CCN(C(=O)O)c1ccc(F)cc1, CCN(C(=O)[O-])c1ccc(F)cc1, 14.555
- H: CCNC(=O)O, CCNC(=O)[O-], 15.075